Bond strengths, calculated (gas phase, 298.15 K, some bonds left out, ±2 kJ/mol)

CC(=O)CNc1cccc(C(C)(C)C)c1:

| bond | radicals formed | bond dissociation enthalpy (kJ/mol) |
| --- | --- | --- |
| C-C | [CH3] + CC(C)(C)c1cccc(NC[C]=O)c1 | 360.2 |
| C-C | C[C]=O + [CH2]Nc1cccc(C(C)(C)C)c1 | 316.9 |
| C-N | [CH2]C(C)=O + CC(C)(C)c1cccc([NH])c1 | 285.1 |
| C-N | CC(=O)C[NH] + CC(C)(C)c1c[c]ccc1 | 422.9 |
| C-C | CC(=O)CNc1c[c]ccc1 + C[C](C)C | 409.9 |
| C-C | C[C](C)c1cccc(NCC(C)=O)c1 + [CH3] | 319.5 |
| C-H | [CH2]C(=O)CNc1cccc(C(C)(C)C)c1 + [H] | 402.2 |
| C-H | CC(=O)[CH]Nc1cccc(C(C)(C)C)c1 + [H] | 315.3 |
| N-H | CC(=O)C[N]c1cccc(C(C)(C)C)c1 + [H] | 376.1 |
| C-H | CC(=O)CNc1[c]ccc(C(C)(C)C)c1 + [H] | 472.6 |
| C-H | CC(=O)CNc1c[c]cc(C(C)(C)C)c1 + [H] | 468.8 |
| C-H | CC(=O)CNc1cc[c]c(C(C)(C)C)c1 + [H] | 470.2 |
| C-H | [CH2]C(C)(C)c1cccc(NCC(C)=O)c1 + [H] | 426.9 |
| C-H | CC(=O)CNc1[c]c(C(C)(C)C)ccc1 + [H] | 465.7 |

CC(=O)CNc1cccc(C(C)=O)c1:

| bond | radicals formed | bond dissociation enthalpy (kJ/mol) |
| --- | --- | --- |
| C-C | [CH3] + CC(=O)c1cccc(NC[C]=O)c1 | 366.1 |
| C-C | C[C]=O + [CH2]Nc1cccc(C(C)=O)c1 | 319.1 |
| C-N | [CH2]C(C)=O + CC(=O)c1cccc([NH])c1 | 292.3 |
| C-N | CC(=O)C[NH] + CC(=O)c1c[c]ccc1 | 428.6 |
| C-C | CC(=O)CNc1c[c]ccc1 + C[C]=O | 412.2 |
| C-C | CC(=O)CNc1cccc([C]=O)c1 + [CH3] | 355.6 |
| C-H | [CH2]C(=O)CNc1cccc(C(C)=O)c1 + [H] | 402.3 |
| N-H | CC(=O)C[N]c1cccc(C(C)=O)c1 + [H] | 382.6 |
| C-H | CC(=O)CNc1[c]ccc(C(C)=O)c1 + [H] | 474.9 |
| C-H | CC(=O)CNc1c[c]cc(C(C)=O)c1 + [H] | 471.2 |
| C-H | CC(=O)CNc1cc[c]c(C(C)=O)c1 + [H] | 472.6 |
| C-H | [CH2]C(=O)c1cccc(NCC(C)=O)c1 + [H] | 404.1 |
| C-H | CC(=O)CNc1[c]c(C(C)=O)ccc1 + [H] | 475.3 |

CC(=O)CNc1cccc(C(C)C)c1:

| bond | radicals formed | bond dissociation enthalpy (kJ/mol) |
| --- | --- | --- |
| C-C | [CH3] + CC(C)c1cccc(NC[C]=O)c1 | 359.8 |
| C-C | C[C]=O + [CH2]Nc1cccc(C(C)C)c1 | 317.0 |
| C-N | [CH2]C(C)=O + CC(C)c1cccc([NH])c1 | 285.9 |
| C-N | CC(=O)C[NH] + CC(C)c1c[c]ccc1 | 423.1 |
| C-C | CC(=O)CNc1c[c]ccc1 + C[CH]C | 420.1 |
| C-C | C[CH]c1cccc(NCC(C)=O)c1 + [CH3] | 319.4 |
| C-H | [CH2]C(=O)CNc1cccc(C(C)C)c1 + [H] | 402.3 |
| C-H | CC(=O)[CH]Nc1cccc(C(C)C)c1 + [H] | 315.8 |
| N-H | CC(=O)C[N]c1cccc(C(C)C)c1 + [H] | 376.8 |
| C-H | CC(=O)CNc1[c]ccc(C(C)C)c1 + [H] | 472.4 |
| C-H | CC(=O)CNc1c[c]cc(C(C)C)c1 + [H] | 469.0 |
| C-H | CC(=O)CNc1cc[c]c(C(C)C)c1 + [H] | 472.9 |
| C-H | C[C](C)c1cccc(NCC(C)=O)c1 + [H] | 365.4 |
| C-H | [CH2]C(C)c1cccc(NCC(C)=O)c1 + [H] | 424.0 |
| C-H | CC(=O)CNc1[c]c(C(C)C)ccc1 + [H] | 468.4 |

CC(=O)CNc1cccc(C=O)c1:

| bond | radicals formed | bond dissociation enthalpy (kJ/mol) |
| --- | --- | --- |
| C-C | [CH3] + O=[C]CNc1cccc(C=O)c1 | 363.8 |
| C-C | C[C]=O + [CH2]Nc1cccc(C=O)c1 | 320.0 |
| C-N | [CH2]C(C)=O + [NH]c1cccc(C=O)c1 | 294.8 |
| C-N | CC(=O)C[NH] + O=Cc1c[c]ccc1 | 429.9 |
| C-C | CC(=O)CNc1c[c]ccc1 + [CH]=O | 418.2 |
| C-H | [CH2]C(=O)CNc1cccc(C=O)c1 + [H] | 402.4 |
| N-H | CC(=O)C[N]c1cccc(C=O)c1 + [H] | 386.7 |
| C-H | CC(=O)CNc1[c]ccc(C=O)c1 + [H] | 474.9 |
| C-H | CC(=O)CNc1c[c]cc(C=O)c1 + [H] | 471.9 |
| C-H | CC(=O)CNc1cc[c]c(C=O)c1 + [H] | 479.2 |
| C-H | CC(=O)CNc1cccc([C]=O)c1 + [H] | 381.6 |
| C-H | CC(=O)CNc1[c]c(C=O)ccc1 + [H] | 478.8 |

CC(=O)CNc1cccc(Cc2ccccc2)c1:

| bond | radicals formed | bond dissociation enthalpy (kJ/mol) |
| --- | --- | --- |
| C-C | [CH3] + O=[C]CNc1cccc(Cc2ccccc2)c1 | 360.5 |
| C-C | C[C]=O + [CH2]Nc1cccc(Cc2ccccc2)c1 | 318.6 |
| C-N | [CH2]C(C)=O + [NH]c1cccc(Cc2ccccc2)c1 | 288.0 |
| C-N | CC(=O)C[NH] + [c]1cccc(Cc2ccccc2)c1 | 426.0 |
| C-C | CC(=O)CNc1c[c]ccc1 + [CH2]c1ccccc1 | 380.4 |
| C-C | [CH2]c1cccc(NCC(C)=O)c1 + [c]1ccccc1 | 380.8 |
| C-H | [CH2]C(=O)CNc1cccc(Cc2ccccc2)c1 + [H] | 402.5 |
| C-H | CC(=O)[CH]Nc1cccc(Cc2ccccc2)c1 + [H] | 316.7 |
| N-H | CC(=O)C[N]c1cccc(Cc2ccccc2)c1 + [H] | 377.5 |
| C-H | CC(=O)CNc1[c]ccc(Cc2ccccc2)c1 + [H] | 474.9 |
| C-H | CC(=O)CNc1c[c]cc(Cc2ccccc2)c1 + [H] | 469.9 |
| C-H | CC(=O)CNc1cc[c]c(Cc2ccccc2)c1 + [H] | 475.8 |
| C-H | CC(=O)CNc1cccc([CH]c2ccccc2)c1 + [H] | 348.1 |
| C-H | CC(=O)CNc1cccc(Cc2[c]cccc2)c1 + [H] | 472.5 |
| C-H | CC(=O)CNc1cccc(Cc2c[c]ccc2)c1 + [H] | 470.3 |
| C-H | CC(=O)CNc1cccc(Cc2cc[c]cc2)c1 + [H] | 471.9 |
| C-H | CC(=O)CNc1[c]c(Cc2ccccc2)ccc1 + [H] | 472.3 |

CC(=O)CNc1cccc(Cl)c1:

| bond | radicals formed | bond dissociation enthalpy (kJ/mol) |
| --- | --- | --- |
| C-C | [CH3] + O=[C]CNc1cccc(Cl)c1 | 366.4 |
| C-C | C[C]=O + [CH2]Nc1cccc(Cl)c1 | 318.6 |
| C-N | [CH2]C(C)=O + [NH]c1cccc(Cl)c1 | 292.0 |
| C-N | CC(=O)C[NH] + Clc1c[c]ccc1 | 427.0 |
| C-Cl | CC(=O)CNc1c[c]ccc1 + [Cl] | 406.7 |
| C-H | [CH2]C(=O)CNc1cccc(Cl)c1 + [H] | 402.7 |
| C-H | CC(=O)[CH]Nc1cccc(Cl)c1 + [H] | 320.7 |
| N-H | CC(=O)C[N]c1cccc(Cl)c1 + [H] | 384.3 |
| C-H | CC(=O)CNc1[c]ccc(Cl)c1 + [H] | 475.3 |
| C-H | CC(=O)CNc1c[c]cc(Cl)c1 + [H] | 471.3 |
| C-H | CC(=O)CNc1cc[c]c(Cl)c1 + [H] | 483.5 |
| C-H | CC(=O)CNc1[c]c(Cl)ccc1 + [H] | 478.9 |